**Computed enthalpies of homolysis of CS(=O)(=O)CC(=O)CN (isolated molecules, 298.15 K, ±0.02 eV)**

| bond | radicals formed | enthalpy of homolysis (eV) |
| --- | --- | --- |
| C-H | [CH2]S(=O)(=O)CC(=O)CN + [H] (hydrogen atom) | 4.539 |
| N-H | CS(=O)(=O)CC(=O)C[NH] + [H] (hydrogen atom) | 4.398 |
| C-H | CS(=O)(=O)[CH]C(=O)CN + [H] (hydrogen atom) | 4.340 |
| C-C | [CH2]S(C)(=O)=O + NC[C]=O | 3.727 |
| C-C | CS(=O)(=O)C[C]=O + [CH2]N | 3.519 |
| C-N | [CH2]C(=O)CS(C)(=O)=O + [NH2] (amino radical) | 3.508 |
| C-H | CS(=O)(=O)CC(=O)[CH]N + [H] (hydrogen atom) | 3.240 |
| C-S | [CH3] (methyl radical) + NCC(=O)C[S](=O)=O | 3.223 |
| C-S | C[S](=O)=O + [CH2]C(=O)CN | 2.856 |